# Calculated isomers (isolated molecules, 298.15 K, from a machine-learned potential, ±0.9 kJ/mol)

## C9H14O2

{"isomer": "CC[C@@H]1C[C@@H]1/C=C/OC(C)=O", "relative_enthalpy_kj_per_mol": 5.9}
{"isomer": "CC[C@@H]1C[C@H]1/C=C/OC(C)=O", "relative_enthalpy_kj_per_mol": 5.4}
{"isomer": "CC[C@@H]1C[C@@H]1/C=C\\OC(C)=O", "relative_enthalpy_kj_per_mol": 3.7}
{"isomer": "CC[C@@H]1C[C@H]1/C=C\\OC(C)=O", "relative_enthalpy_kj_per_mol": 0.0}

## C5H8BNO4

{"isomer": "COC(=O)/C=C\\C=N/B(O)O", "relative_enthalpy_kj_per_mol": 13.4}
{"isomer": "COC(=O)/C=C\\C=N\\B(O)O", "relative_enthalpy_kj_per_mol": 7.9}
{"isomer": "COC(=O)/C=C/C=N\\B(O)O", "relative_enthalpy_kj_per_mol": 3.9}
{"isomer": "COC(=O)/C=C/C=N/B(O)O", "relative_enthalpy_kj_per_mol": 0.0}